# Enthalpies of isomers of C7H4ClN5O4S2 (calculated, gas phase, 298.15 K, ±0.8 kcal/mol)

isomer: enthalpy above the lowest of these (kcal/mol)
O=C(Oc1scnc1Cl)c1nc(N(O)/C=N/O)ns1: 0.0
C=C[C@@H](Cl)S(=O)(=O)c1onnc1C(=O)c1nnsn1: 17.4